**Conformers of NC[C@H]1CNCCC[C@H]1OC1(O)CCCCCC1 (computed, isolated molecules, atoms numbered as in the SMILES, hydrogens last, ±0.4 kJ/mol)**

| conformer | shape | ΔE (kJ/mol) |
| --- | --- | --- |
| 1 | H19-N1-C2-C3 -173°; N1-C2-C3-C4 154°; C8-C9-O10-C11 -117°; C9-O10-C11-O12 53°; O10-C11-O12-H34 63°; hydrogen bond N1-H···O10 2.19 Å | 0.0 |
| 2 | H19-N1-C2-C3 -167°; N1-C2-C3-C4 167°; C8-C9-O10-C11 -158°; C9-O10-C11-O12 -63°; O10-C11-O12-H34 -41°; hydrogen bond N1-H···O10 2.26 Å; hydrogen bond O12-H···N1 1.98 Å | 1.6 |
| 3 | H19-N1-C2-C3 -78°; N1-C2-C3-C4 55°; C8-C9-O10-C11 -114°; C9-O10-C11-O12 61°; O10-C11-O12-H34 61° | 2.8 |
| 4 | H19-N1-C2-C3 -48°; N1-C2-C3-C4 174°; C8-C9-O10-C11 -100°; C9-O10-C11-O12 -59°; O10-C11-O12-H34 107°; hydrogen bond N1-H···O12 2.19 Å | 7.3 |
| 5 | H19-N1-C2-C3 56°; N1-C2-C3-C4 65°; C8-C9-O10-C11 -101°; C9-O10-C11-O12 -58°; O10-C11-O12-H34 -62° | 11.9 |